# Vibrations of C=C(C)[C@H]1CC[C@H](C(C)C)C1=O, C11H18O (calculated, gas phase, harmonic)

Harmonic vibrations (cm^-1): 28, 42, 70, 126, 143, 177, 179, 226, 257, 262, 266, 302, 356, 386, 431, 467, 515, 547, 564, 568, 699, 732, 765, 836, 876, 897, 916, 932, 934, 960, 976, 986, 1006, 1034, 1038, 1067, 1074, 1104, 1156, 1174, 1187, 1201, 1224, 1278, 1286, 1296, 1316, 1322, 1348, 1359, 1368, 1388, 1408, 1416, 1424, 1455, 1492, 1494, 1498, 1503, 1505, 1510, 1515, 1517, 1703, 1793, 2988, 3010, 3028, 3033, 3033, 3045, 3049, 3053, 3096, 3100, 3107, 3110, 3111, 3113, 3118, 3130, 3143, 3232
Zero-point energy: 7.277 eV
Entropy at 298.15 K (vibrations below 60 cm^-1 counted as 60): 472.2 J/(mol K)
Rotational constants (GHz): 1.881, 0.542, 0.510